**Calculated isomers (gas phase, 298.15 K)**

**C11H21N3 (±0.01 eV)**

isomer: ΔH relative to the lowest isomer listed (eV)
- C1CC[C@@H]2N[C@@H]3CCNC[C@@H]3[C@@H]2NC1: 0.000
- C1CC[C@@H]2N[C@@H]3CCNC[C@@H]3[C@H]2NC1: 0.089
- C1CC[C@@H]2N[C@H]3CCNC[C@@H]3[C@@H]2NC1: 0.098
- C1CC[C@@H]2N[C@@H]3CCNC[C@H]3[C@H]2NC1: 0.168

**C7H7N5O2S (±0.03 eV)**

- O=S(=O)(Nc1nc[nH]n1)c1ccccn1: 0.000
- Cc1ccsc1NC(=O)Nc1nnno1: 0.560

**C17H27NOS (±0.013 eV)**

- CS[C@@H]1C[C@@H](NC(=O)[C@]23CCC[C@H]2CCC3)[C@]2(C)C[C@H]12: 0.000
- CS[C@@H]1C[C@@H](NC(=O)[C@]23CCC[C@@H]2CCC3)[C@]2(C)C[C@H]12: 0.499

**C15H14N2 (±0.012 eV)**

- N#CC[C@@H]1CCC=C[C@H]1c1ccc(C#N)cc1: 0.000
- N#CC[C@@H]1CCC=C[C@@H]1c1ccc(C#N)cc1: 0.041